## Electron affinities of radicals (computed, gas phase, 298.15 K, from a machine-learned potential, ±1.9 kJ/mol)

| radical | anion | electron affinity (kJ/mol) |
| --- | --- | --- |
| C[N]C(=O)NCC#N | C[N-]C(=O)NCC#N | 276 |
| CNC(=O)[N]CC#N | CNC(=O)[N-]CC#N | 292 |
| CNC(=O)N[CH]C#N | CNC(=O)N[CH-]C#N | 179 |
| C[N]C(=O)NCC(=O)O | C[N-]C(=O)NCC(=O)O | 316 |
| CNC(=O)[N]CC(=O)O | CNC(=O)[N-]CC(=O)O | 316 |
| CNC(=O)N[CH]C(=O)O | CNC(=O)N[CH-]C(=O)O | 170 |
| C[N]C(=O)NCO | C[N-]C(=O)NCO | 257 |
| CNC(=O)[N]CO | CNC(=O)[N-]CO | 259 |
| CNC(=O)NC[O] | CNC(=O)NC[O-] | 272 |
| C[N]C(=O)NF | C[N-]C(=O)NF | 287 |
| CNC(=O)[N]F | CNC(=O)[N-]F | 255 |